Enthalpies of homolysis, computed (gas phase, 298.15 K, machine-learned potential, ±2 kJ/mol)

CC(=O)Nc1cccc(S(=O)(=O)NCC#N)c1

| bond | radicals formed | enthalpy of homolysis (kJ/mol) |
| --- | --- | --- |
| C-C | [CH3] + N#CCNS(=O)(=O)c1cccc(N[C]=O)c1 | 372.2 |
| C-N | C[C]=O + N#CCNS(=O)(=O)c1cccc([NH])c1 | 354.8 |
| C-N | CC([NH])=O + N#CCNS(=O)(=O)c1c[c]ccc1 | 463.9 |
| C-S | CC(=O)Nc1c[c]ccc1 + N#CCN[S](=O)=O | 365.0 |
| N-S | CC(=O)Nc1cccc([S](=O)=O)c1 + N#CC[NH] | 310.7 |
| C-N | CC(=O)Nc1cccc(S([NH])(=O)=O)c1 + [CH2]C#N | 330.1 |
| C-C | [CH2]NS(=O)(=O)c1cccc(NC(C)=O)c1 + [C]#N | 468.8 |
| C-H | [CH2]C(=O)Nc1cccc(S(=O)(=O)NCC#N)c1 + [H] | 410.3 |
| N-H | CC(=O)[N]c1cccc(S(=O)(=O)NCC#N)c1 + [H] | 410.4 |
| C-H | CC(=O)Nc1[c]ccc(S(=O)(=O)NCC#N)c1 + [H] | 474.5 |
| C-H | CC(=O)Nc1c[c]cc(S(=O)(=O)NCC#N)c1 + [H] | 474.4 |
| C-H | CC(=O)Nc1cc[c]c(S(=O)(=O)NCC#N)c1 + [H] | 483.1 |
| N-H | CC(=O)Nc1cccc(S(=O)(=O)[N]CC#N)c1 + [H] | 432.4 |
| C-H | CC(=O)Nc1cccc(S(=O)(=O)N[CH]C#N)c1 + [H] | 364.3 |
| C-H | CC(=O)Nc1[c]c(S(=O)(=O)NCC#N)ccc1 + [H] | 471.8 |

COC(O)(Cc1cccs1)OC

| bond | radicals formed | enthalpy of homolysis (kJ/mol) |
| --- | --- | --- |
| C-O | [CH3] + COC([O])(O)Cc1cccs1 | 366.7 |
| C-O | C[O] + CO[C](O)Cc1cccs1 | 392.9 |
| C-O | CO[C](Cc1cccs1)OC + [OH] | 435.3 |
| C-C | CO[C](O)OC + [CH2]c1cccs1 | 315.9 |
| C-C | [CH2]C(O)(OC)OC + [c]1cccs1 | 462.6 |
| C-H | [CH2]OC(O)(Cc1cccs1)OC + [H] | 411.1 |
| O-H | COC([O])(Cc1cccs1)OC + [H] | 471.4 |
| C-H | COC(O)([CH]c1cccs1)OC + [H] | 370.0 |
| C-H | COC(O)(Cc1[c]ccs1)OC + [H] | 481.5 |
| C-H | COC(O)(Cc1c[c]cs1)OC + [H] | 482.7 |
| C-H | COC(O)(Cc1cc[c]s1)OC + [H] | 491.3 |

Nc1cccc(CC=O)c1

| bond | radicals formed | enthalpy of homolysis (kJ/mol) |
| --- | --- | --- |
| C-N | [NH2] + O=CCc1c[c]ccc1 | 437.4 |
| C-C | Nc1c[c]ccc1 + [CH2]C=O | 399.9 |
| C-C | [CH2]c1cccc(N)c1 + [CH]=O | 298.6 |
| N-H | [NH]c1cccc(CC=O)c1 + [H] | 382.3 |
| C-H | Nc1[c]ccc(CC=O)c1 + [H] | 475.0 |
| C-H | Nc1c[c]cc(CC=O)c1 + [H] | 471.0 |
| C-H | Nc1cc[c]c(CC=O)c1 + [H] | 476.3 |
| C-H | Nc1cccc([CH]C=O)c1 + [H] | 347.2 |
| C-H | Nc1cccc(C[C]=O)c1 + [H] | 374.2 |
| C-H | Nc1[c]c(CC=O)ccc1 + [H] | 474.6 |

OCCC=NCB(O)O

| bond | radicals formed | enthalpy of homolysis (kJ/mol) |
| --- | --- | --- |
| C-O | [OH] + [CH2]CC=NCB(O)O | 401.6 |
| C-C | [CH2]O + [CH2]C=NCB(O)O | 321.6 |
| C-C | [CH2]CO + [CH]=NCB(O)O | 384.8 |
| C-N | [N]=CCCO + [CH2]B(O)O | 303.6 |
| C-B | [CH2]N=CCCO + O[B]O | 388.0 |
| B-O | O[B]CN=CCCO + [OH] | 630.2 |
| O-H | [O]CCC=NCB(O)O + [H] | 445.7 |
| C-H | O[CH]CC=NCB(O)O + [H] | 395.6 |
| C-H | OC[CH]C=NCB(O)O + [H] | 378.4 |
| C-H | OCC[C]=NCB(O)O + [H] | 407.0 |
| C-H | OCCC=N[CH]B(O)O + [H] | 353.6 |
| O-H | [O]B(O)CN=CCCO + [H] | 485.2 |